Reaction enthalpies from bond strengths (computed, gas phase, 298.15 K, bond dissociation enthalpies in kcal/mol, ±0.5 kcal/mol)

NC(=O)c1cnccc1Cc1ccccc1 + chloromethane (CCl) -> Cc1cnccc1Cc1ccccc1 + NC(=O)Cl
Broken: C-C in NC(=O)c1cnccc1Cc1ccccc1 100.8, C-Cl in chloromethane (CCl) 83.6
Formed: C-C in Cc1cnccc1Cc1ccccc1 104.4, C-Cl in NC(=O)Cl 84.4
ΔH = 184.4 - 188.8 = -4.4 kcal/mol

CP(C)C(O)CO + hydrogen bromide (Br) -> bromomethane (CBr) + CPC(O)CO
Broken: C-P in CP(C)C(O)CO 75.0, Br-H in hydrogen bromide (Br) 87.2
Formed: C-Br in bromomethane (CBr) 70.2, P-H in CPC(O)CO 81.0
ΔH = 162.2 - 151.2 = 11.0 kcal/mol

CSCOC(=O)c1cccc(CO)c1 + hydrogen chloride (Cl) -> OCCl + CSCOC(=O)c1ccccc1
Broken: C-C in CSCOC(=O)c1cccc(CO)c1 98.9, Cl-H in hydrogen chloride (Cl) 103.0
Formed: C-Cl in OCCl 83.2, C-H in CSCOC(=O)c1ccccc1 112.4
ΔH = 201.9 - 195.6 = 6.3 kcal/mol

CCCC(C)OS(=O)(=O)O + methane (C) -> CCCC(C)OS(C)(=O)=O + water (O)
Broken: S-O in CCCC(C)OS(=O)(=O)O 93.1, C-H in methane (C) 104.7
Formed: S-C in CCCC(C)OS(C)(=O)=O 78.1, O-H in water (O) 118.6
ΔH = 197.8 - 196.7 = 1.1 kcal/mol

CCCC(C)CSC + chlorine (ClCl) -> CSCC(C)CC(C)Cl + hydrogen chloride (Cl)
Broken: C-H in CCCC(C)CSC 98.2, Cl-Cl in chlorine (ClCl) 57.8
Formed: C-Cl in CSCC(C)CC(C)Cl 85.3, H-Cl in hydrogen chloride (Cl) 103.0
ΔH = 156.0 - 188.3 = -32.3 kcal/mol